## Calculated bond lengths and angles of Fc1ccc([C@H]2O[C@H]2C(F)F)cc1 (gas phase, atoms numbered as in the SMILES, hydrogens last)

| bond | length (Å) |
| --- | --- |
| F1-C2 | 1.342 |
| C2:C3 | 1.384 |
| C3:C4 | 1.388 |
| C4:C5 | 1.394 |
| C5-C6 | 1.488 |
| C6-O7 | 1.427 |
| O7-C8 | 1.423 |
| C8-C9 | 1.495 |
| C9-F10 | 1.359 |
| C9-F11 | 1.356 |
| C5:C12 | 1.392 |
| C12:C13 | 1.391 |
| C13:C2 | 1.382 |
| C8-C6 | 1.469 |

| angle | value (degrees) |
| --- | --- |
| F1-C2-C3 | 118.7 |
| F1-C2-C13 | 118.9 |
| C3-C2-C13 | 122.4 |
| C2-C3-C4 | 118.4 |
| C3-C4-C5 | 120.6 |
| C4-C5-C6 | 119.4 |
| C4-C5-C12 | 119.5 |
| C6-C5-C12 | 121.0 |
| C5-C6-O7 | 117.2 |
| C5-C6-C8 | 123.3 |
| O7-C6-C8 | 58.8 |
| C6-O7-C8 | 62.0 |
| O7-C8-C9 | 115.7 |
| O7-C8-C6 | 59.1 |